Electron affinities of radicals (computed, isolated molecules, 298.15 K, from a machine-learned potential, ±0.6 kcal/mol)

radical: anion; electron affinity (kcal/mol)
Cc1cccc(C[CH]S(C)(=O)=O)c1: Cc1cccc(C[CH-]S(C)(=O)=O)c1; 48.2
[CH2]S(=O)(=O)CCc1cccc(C)c1: [CH2-]S(=O)(=O)CCc1cccc(C)c1; 52.5